**Computed deprotonation enthalpies (isolated molecules, 298.15 K, machine-learned potential, ±2 kJ/mol)**

**N#CC1NCCC(B(O)O)C1NN**

| ion formed | atom | deprotonation enthalpy (kJ/mol) |
| --- | --- | --- |
| N#CC1NCCC(B([O-])O)C1NN | O | 1489.6 |
| N#C[C-]1NCCC(B(O)O)C1NN | C | 1532.3 |
| N#CC1[N-]CCC(B(O)O)C1NN | N | 1537.6 |

**N#CC1NCCC1Cc1cccc2c1CCC(B(O)O)N2**

| ion formed | atom | deprotonation enthalpy (kJ/mol) |
| --- | --- | --- |
| N#CC1NCCC1Cc1cccc2c1CCC(B([O-])O)N2 | O | 1462.4 |
| N#CC1NCCC1Cc1cccc2c1CCC(B(O)O)[N-]2 | N | 1471.2 |
| N#CC1[N-]CCC1Cc1cccc2c1CCC(B(O)O)N2 | N | 1561.9 |
| N#C[C-]1NCCC1Cc1cccc2c1CCC(B(O)O)N2 | C | 1563.7 |

**N#CC1SCC1O**

| ion formed | atom | deprotonation enthalpy (kJ/mol) |
| --- | --- | --- |
| N#CC1SCC1[O-] | O | 1457.7 |
| N#C[C-]1SCC1O | C | 1500.4 |

**N#CCC1CCCCN1**

| ion formed | atom | deprotonation enthalpy (kJ/mol) |
| --- | --- | --- |
| N#C[CH-]C1CCCCN1 | C | 1551.7 |
| N#CCC1CCCC[N-]1 | N | 1577.9 |